Tautomers (calculated, gas phase, 298.15 K, machine-learned potential, ±1.7 kJ/mol)

tautomer A	tautomer B	ΔH (A to B) (kJ/mol)	ΔG (A to B) (kJ/mol)	B at equilibrium (%)
CC(C)(C)C(=O)C(O)=S	CC(C)(C)C(=O)C(=O)S	-21.0	-22.7	>99
CC(=CO)CCC(C)C	CC(C)CCC(C)C=O	-29.3	-29.1	>99
NC(O)=COCB(O)O	NC(=O)COCB(O)O	-105.1	-105.7	>99
N=C(O)COCB(O)O	NC(=O)COCB(O)O	-48.9	-50.6	>99
NC(O)=CSCCl	NC(=O)CSCCl	-75.8	-76.1	>99
N=C(O)CSCCl	NC(=O)CSCCl	-45.8	-47.6	>99
COC(O)=CC(C)CN	COC(=O)CC(C)CN	-94.3	-97.0	>99
COCC1=C(O)CC1	COCC1CCC1=O	-51.5	-52.2	>99
COCC1CC=C1O	COCC1CCC1=O	-55.6	-57.9	>99
N=C(O)c1cn[nH]n1	NC(=O)c1cnn[nH]1	-35.3	-39.6	>99
N=C(O)c1c[nH]nn1	NC(=O)c1cnn[nH]1	-44.2	-49.3	>99
NC(O)=C1C=NN=N1	NC(=O)c1cnn[nH]1	-90.3	-94.3	>99
NC(=O)c1cn[nH]n1	NC(=O)c1cnn[nH]1	18.0	15.8	<1
CC=CC(=O)C=[N+]([O-])O	CC=CC(=O)C[N+](=O)[O-]	-7.5	-13.9	>99
CC=CC(O)=C[N+](=O)[O-]	CC=CC(=O)C[N+](=O)[O-]	10.1	3.7	18
C=CCC(O)=C=[N+]([O-])O	CC=CC(=O)C[N+](=O)[O-]	-214.0	-211.6	>99
C=CCC(=O)C[N+](=O)[O-]	CC=CC(=O)C[N+](=O)[O-]	-18.0	-18.0	>99